Geometry of NC(=O)C/C=C/c1cccc(-c2ccccc2)c1, C16H15NO, computed (gas phase, Å, at the energy minimum):

Rotational constants (GHz): 0.716, 0.174, 0.150

33
NC(=O)C/C=C/c1cccc(-c2ccccc2)c1
C -1.8334 -2.0798 -4.2719
O -1.8756 -2.9176 -5.1510
H -0.9201 1.3263 -3.1001
C -0.9257 2.4563 -0.7250
H -0.0478 2.7504 2.5335
H -0.7655 -0.3279 -4.7818
H -2.7897 -1.1837 -2.6788
H 0.6169 -0.5034 -0.1546
H -1.1859 4.0029 0.7367
C 1.2308 -0.3969 4.6941
C 1.0513 0.2816 2.3758
H -3.6857 -2.4245 -3.5037
C 0.3538 1.0307 1.3076
H 0.2315 -1.7334 -4.4421
N -2.8607 -1.8617 -3.4133
H 0.8441 -0.3748 5.7031
C 2.3763 -1.1296 4.4026
C -0.7999 3.0123 0.5425
C 0.2167 0.4837 0.0336
H 3.7545 -1.7178 2.8654
H 2.8890 -1.6713 5.1846
C -0.6025 0.6184 -2.3397
C -0.1679 2.3053 1.5555
C -0.4177 -0.6571 -2.7015
C 0.5745 0.3031 3.6890
C 2.2025 -0.4586 2.0943
C -0.4277 1.1793 -0.9936
H -0.1208 -1.3910 -1.9600
H -0.3272 0.8547 3.9184
C -0.6279 -1.1634 -4.0926
H -1.4175 3.0109 -1.5135
C 2.8598 -1.1582 3.0990
H 2.5976 -0.4654 1.0874